# Reaction enthalpies from bond strengths, computed (gas phase, 298.15 K, bond dissociation enthalpies in kJ/mol, machine-learned potential, ±2 kJ/mol)

N#CC1CC(Br)CO1 + O (water) -> OC1CC(Br)CO1 + C#N (hydrogen cyanide)
Broken: C-C in N#CC1CC(Br)CO1 468, O-H in O (water) 496
Formed: C-O in OC1CC(Br)CO1 413, C-H in C#N (hydrogen cyanide) 528
ΔH = 964 - 941 = 23 kJ/mol